Distorted molecules, calculated positions (Å), displacements from the relaxed shape (Å), forces (kcal/mol/Å, ±0.2) and work on the way back, half of force times distance (kcal/mol). Atoms in the order of the SMILES, hydrogens last

## C=CCO/C=C/C(=C)C

atom,x (Å),y (Å),z (Å),dx (Å),dy (Å),dz (Å),Fx (kcal/mol/Å),Fy (kcal/mol/Å),Fz (kcal/mol/Å),work (kcal/mol)
C1,-3.554,-0.324,-2.035,0.000,0.000,0.000,-5.6,0.5,-2.9,0.0
C2,-2.573,-1.211,-1.904,0.000,0.000,0.000,-10.6,-58.5,-30.9,0.0
C3,-1.313,-0.994,-1.134,0.000,0.000,0.000,-36.6,-92.8,-59.9,0.0
O4,-1.637,0.202,-0.790,-0.327,-0.100,-0.218,146.9,151.6,144.2,47.3
C5,-0.219,0.634,0.157,0.000,0.000,0.000,-52.2,3.9,-26.3,0.0
C6,0.860,-0.125,0.401,0.000,0.000,0.000,-24.2,-3.6,-14.3,0.0
C7,1.989,0.333,1.206,0.000,0.000,0.000,4.6,5.2,4.6,0.0
C8,3.043,-0.474,1.406,0.000,0.000,0.000,-3.4,-1.3,-2.4,0.0
C9,1.947,1.712,1.798,0.000,0.000,0.000,-0.3,0.2,-0.5,0.0
H10,-4.435,-0.560,-2.611,0.000,0.000,0.000,-0.1,-1.9,-0.8,0.0
H11,-3.494,0.650,-1.571,0.000,0.000,0.000,-4.5,-2.2,-3.4,0.0
H12,-2.649,-2.184,-2.375,0.000,0.000,0.000,-7.2,-2.1,-4.8,0.0
H13,-0.445,-1.112,-1.793,0.000,0.000,0.000,4.0,3.6,-1.7,0.0
H14,-1.224,-1.741,-0.339,0.000,0.000,0.000,0.1,0.3,5.7,0.0
H15,-0.318,1.637,0.542,0.000,0.000,0.000,-10.1,-0.9,-5.7,0.0
H16,0.933,-1.126,0.001,0.000,0.000,0.000,0.1,-2.0,-0.9,0.0
H17,3.075,-1.467,0.979,0.000,0.000,0.000,0.0,0.1,0.2,0.0
H18,3.889,-0.155,1.998,0.000,0.000,0.000,-0.7,0.3,-0.2,0.0
H19,2.852,1.909,2.366,0.000,0.000,0.000,-0.1,-0.1,0.0,0.0
H20,1.091,1.827,2.463,0.000,0.000,0.000,-0.1,-0.1,0.0,0.0
H21,1.860,2.470,1.018,0.000,0.000,0.000,0.0,-0.2,0.1,0.0

Sum of the work: 47.3 kcal/mol. Energy above the relaxed shape: 59.2 kcal/mol

## C#CC(=O)C(=O)CC

atom,x (Å),y (Å),z (Å),dx (Å),dy (Å),dz (Å),Fx (kcal/mol/Å),Fy (kcal/mol/Å),Fz (kcal/mol/Å),work (kcal/mol)
C1,-2.470,2.493,1.219,0.051,0.024,-0.052,-27.8,24.0,29.7,1.2
C2,-1.763,1.785,0.618,0.059,-0.063,0.108,32.7,-10.1,-58.4,1.9
C3,-1.098,1.275,-0.506,-0.107,0.169,-0.091,92.5,-113.5,180.8,22.8
O4,-1.296,1.245,-1.613,-0.290,-0.046,-0.001,-42.6,28.0,-178.0,-5.6
C5,-0.042,0.092,0.081,0.024,0.045,-0.126,-6.6,25.9,171.8,10.3
O6,0.095,-0.132,1.362,0.166,-0.018,-0.042,-40.2,40.0,-101.0,1.6
C7,0.812,-0.661,-0.732,0.021,0.059,0.025,2.2,-46.4,-28.2,1.7
C8,1.599,-1.853,-0.079,-0.064,-0.103,-0.013,59.1,167.0,8.9,10.5
H9,-3.111,2.910,1.864,0.026,-0.109,-0.076,-41.0,34.5,43.3,4.1
H10,0.143,-1.118,-1.435,0.013,0.052,0.066,-3.5,-0.9,-29.7,1.0
H11,1.380,0.125,-1.209,-0.003,0.117,0.109,18.7,-7.7,-17.5,1.4
H12,1.068,-2.379,0.574,0.014,0.097,0.104,-60.1,-63.2,41.6,1.3
H13,2.302,-1.265,0.697,-0.019,0.013,0.037,-15.8,-37.3,-47.1,1.0
H14,2.027,-2.217,-0.949,-0.245,0.064,-0.155,32.5,-40.1,-16.0,4.0

Sum of the work: 57.2 kcal/mol. Energy above the relaxed shape: 63.5 kcal/mol

## C=CC/C=C\OCC(=C)C=O

atom,x (Å),y (Å),z (Å),dx (Å),dy (Å),dz (Å),Fx (kcal/mol/Å),Fy (kcal/mol/Å),Fz (kcal/mol/Å),work (kcal/mol)
C1,1.008,-2.170,2.033,0.046,-0.041,0.048,11.5,39.8,-65.9,2.1
C2,0.134,-2.703,1.201,-0.024,0.078,0.055,-41.7,-77.2,19.8,2.0
C3,0.064,-2.486,-0.296,0.045,0.023,0.031,143.0,-40.6,-19.6,-2.4
C4,1.036,-1.398,-0.949,0.037,0.116,-0.084,43.6,-117.3,47.1,8.0
C5,0.715,-0.295,-1.548,0.045,0.010,-0.235,-132.4,-67.4,57.6,10.1
O6,-0.530,0.169,-1.381,0.097,0.054,-0.004,-85.7,0.3,-17.1,4.1
C7,-0.866,1.605,-1.445,-0.084,0.086,-0.011,163.3,-81.6,-34.3,10.2
C8,-0.817,2.069,-0.105,-0.157,-0.101,-0.019,-18.3,32.1,78.8,0.9
C9,-0.795,1.313,1.090,-0.287,-0.194,0.025,17.0,126.7,-90.6,15.9
C10,-0.843,3.584,-0.086,-0.118,-0.057,-0.028,28.5,55.5,35.5,3.8
O11,-0.773,4.306,-1.096,0.104,-0.014,-0.046,-11.1,-45.7,53.6,1.5
H12,1.155,-2.230,3.027,0.158,0.158,-0.006,-7.7,-23.2,75.2,2.7
H13,1.668,-1.395,1.653,0.065,-0.067,0.010,2.4,-3.0,-11.0,-0.1
H14,-0.692,-3.586,1.626,-0.224,-0.008,0.094,56.2,61.7,-29.3,7.9
H15,0.317,-3.506,-0.889,0.190,-0.050,-0.027,-27.4,52.2,32.5,4.3
H16,-0.814,-2.086,-0.407,0.183,0.079,0.121,-124.0,30.3,-35.6,12.3
H17,2.122,-1.715,-0.933,0.075,0.063,-0.044,-30.6,14.0,-5.6,0.6
H18,1.363,0.359,-1.661,-0.042,-0.041,0.024,142.1,137.4,-51.0,6.4
H19,-1.720,1.828,-1.928,0.052,0.118,-0.080,-65.4,4.0,-44.1,-0.3
H20,0.091,1.893,-2.089,0.148,-0.069,0.033,-51.1,19.9,28.8,4.0
H21,-0.494,0.364,0.962,-0.040,-0.065,-0.142,9.5,-79.9,5.8,-2.0
H22,-0.395,1.988,1.803,0.038,-0.067,-0.193,-9.7,-2.1,39.1,3.9
H23,-0.736,4.140,1.092,-0.107,0.040,0.151,-11.9,-36.2,-69.7,5.3

Sum of the work: 101.1 kcal/mol. Energy above the relaxed shape: 108.6 kcal/mol

## CSC[C@H](Cl)Cc1ccccc1

atom,x (Å),y (Å),z (Å),dx (Å),dy (Å),dz (Å),Fx (kcal/mol/Å),Fy (kcal/mol/Å),Fz (kcal/mol/Å),work (kcal/mol)
C1,-0.813,-1.527,-3.441,-0.043,0.064,0.149,68.7,-55.8,-86.8,9.7
S2,-0.706,-2.000,-1.823,-0.127,-0.099,0.002,31.5,44.0,67.4,4.1
C3,0.635,-0.681,-1.381,-0.120,0.063,0.069,43.5,-91.7,-109.9,9.3
C4,0.303,0.710,-1.509,-0.012,-0.001,-0.058,47.2,-5.4,207.8,6.3
Cl5,1.900,1.712,-1.339,0.101,-0.011,-0.058,-16.1,-13.9,4.8,0.9
C6,-0.759,1.115,-0.367,-0.052,0.035,0.011,66.1,-187.8,-41.9,5.2
C7,-0.212,0.725,0.963,0.092,-0.001,-0.064,-44.1,13.4,12.4,2.4
C8,-0.694,-0.444,1.594,-0.016,0.055,0.013,-12.0,-65.8,15.6,1.6
C9,-0.351,-0.881,2.881,-0.060,-0.035,0.009,36.7,24.8,36.2,1.4
C10,0.492,0.015,3.693,0.018,-0.020,0.064,-86.9,19.8,-194.6,7.2
C11,0.753,1.242,3.132,-0.089,-0.021,0.041,25.1,26.2,-52.7,2.5
C12,0.443,1.679,1.699,-0.012,0.074,-0.101,-39.7,-206.3,151.2,15.0
H13,0.231,-1.772,-4.022,0.053,-0.037,0.084,-48.5,22.0,31.9,0.4
H14,-1.385,-2.356,-3.825,0.102,-0.036,0.134,-20.7,4.8,-18.1,2.4
H15,-1.141,-0.574,-3.762,0.012,0.019,0.026,-14.2,20.2,2.4,-0.1
H16,1.514,-0.988,-2.175,-0.046,-0.099,-0.006,-48.9,19.8,36.0,0.0
H17,1.069,-1.021,-0.510,-0.060,-0.004,-0.046,11.4,-0.8,53.0,1.6
H18,0.024,1.130,-2.286,0.108,0.148,0.141,-65.3,63.5,-179.0,11.4
H19,-1.543,0.407,-0.749,0.085,-0.148,-0.116,-3.8,28.9,20.8,3.5
H20,-0.866,2.060,-0.375,0.037,-0.089,0.082,-37.3,151.5,-12.7,8.0
H21,-1.355,-1.201,1.082,-0.075,-0.016,0.085,16.9,30.1,-1.3,0.9
H22,-0.593,-1.860,3.413,-0.002,-0.062,0.128,-3.9,30.7,-33.6,3.1
H23,0.681,-0.228,4.591,-0.092,0.002,-0.043,41.0,-35.6,147.1,5.1
H24,1.449,1.873,3.672,0.018,-0.082,-0.004,-7.2,8.9,2.3,0.4
H25,0.818,2.503,1.455,0.074,-0.059,0.069,60.5,154.5,-58.5,4.3

Sum of the work: 106.6 kcal/mol. Energy above the relaxed shape: 106.1 kcal/mol